Geometry, calculated (gas phase, Å, at the energy minimum):

32
C11H9ClF3N3O5
C -0.648 -2.053 -0.537
C -2.815 -1.656 -1.637
F 5.216 1.782 1.513
F 3.758 2.867 0.290
H -0.231 1.610 -1.340
O 1.076 -3.396 0.548
H 1.596 -2.581 0.466
H 3.219 0.411 2.386
H -0.661 -0.211 1.044
H -3.868 2.466 -0.833
C -2.117 -3.699 -0.491
O -2.709 0.654 0.456
H -0.267 2.263 0.285
C -2.112 1.387 -0.298
O 2.158 -0.779 0.562
N -1.078 -4.189 0.070
C 4.033 1.672 0.864
O -0.156 -0.844 -0.862
C -0.595 1.425 -0.330
H 4.127 0.925 0.080
C 2.978 1.351 1.897
H -3.014 1.702 -2.188
H 2.929 2.163 2.616
C -0.054 0.113 0.194
C 1.386 0.142 0.673
N -1.983 -2.396 -0.893
C -2.893 2.255 -1.257
O 1.680 1.285 1.293
Cl -2.078 3.791 -1.624
C -0.137 -3.171 0.037
N -3.493 -0.975 -2.283
F -3.250 -4.313 -0.701
SMILES: N#Cn1c(F)nc(O)c1O[C@H](CC(=O)CCl)C(=O)OCC(F)F